Conformers, computed (isolated molecules, atoms numbered as in the SMILES, hydrogens last, ±0.1 kcal/mol):

**O[C@@H](c1sccc1OC(F)(F)F)[C@@H]1CNCN[C@H]2OCCCN[C@H]12**

conformer: shape | relative energy (kcal/mol)
- 1: H25-O1-C2-C3 -75°; O1-C2-C3-S4 -14°; C6-C7-O8-C9 -91°; C7-O8-C9-F10 -60°; O1-C2-C13-C14 56°; hydrogen bond O1-H···N23 1.90 Å | 0.00
- 2: H25-O1-C2-C3 -82°; O1-C2-C3-S4 1°; C6-C7-O8-C9 63°; C7-O8-C9-F10 174°; O1-C2-C13-C14 61°; hydrogen bond O1-H···N23 1.85 Å | 0.23
- 3: H25-O1-C2-C3 -166°; O1-C2-C3-S4 40°; C6-C7-O8-C9 -81°; C7-O8-C9-F10 -59°; O1-C2-C13-C14 -160°; hydrogen bond O1-H···N23 1.90 Å | 3.06
- 4: H25-O1-C2-C3 -165°; O1-C2-C3-S4 41°; C6-C7-O8-C9 39°; C7-O8-C9-F10 -73°; O1-C2-C13-C14 -160°; hydrogen bond O1-H···N23 1.89 Å | 3.62
- 5: H25-O1-C2-C3 -149°; O1-C2-C3-S4 54°; C6-C7-O8-C9 58°; C7-O8-C9-F10 173°; O1-C2-C13-C14 -175°; hydrogen bond O1-H···N23 1.88 Å | 3.77

**O[C@@H](c1sccc1OC(F)(F)F)[C@H]1CNCN[C@@H]2OCCCN[C@@H]12**

- 1: H25-O1-C2-C3 57°; O1-C2-C3-S4 55°; C6-C7-O8-C9 -87°; C7-O8-C9-F10 -179°; O1-C2-C13-C14 50° | 0.00
- 2: H25-O1-C2-C3 -163°; O1-C2-C3-S4 16°; C6-C7-O8-C9 8°; C7-O8-C9-F10 -63°; O1-C2-C13-C14 -62°; hydrogen bond O1-H···N23 1.86 Å | 1.62
- 3: H25-O1-C2-C3 -59°; O1-C2-C3-S4 63°; C6-C7-O8-C9 -85°; C7-O8-C9-F10 -179°; O1-C2-C13-C14 48° | 2.06
- 4: H25-O1-C2-C3 -104°; O1-C2-C3-S4 -141°; C6-C7-O8-C9 68°; C7-O8-C9-F10 -72°; O1-C2-C13-C14 154°; hydrogen bond O1-H···N23 1.96 Å | 4.24
- 5: H25-O1-C2-C3 -95°; O1-C2-C3-S4 31°; C6-C7-O8-C9 37°; C7-O8-C9-F10 169°; O1-C2-C13-C14 165°; hydrogen bond O1-H···N23 1.89 Å | 5.35

**O[C@@H](n1nccn1)[C@@]12CCC[C@@H]1CNCC2**

- 1: H17-O1-C2-N3 -56°; O1-C2-N3-N4 48°; O1-C2-C8-C9 73°; C2 on C8 equatorial; C9 on C8 axial; C11 on C12 equatorial | 0.00
- 2: H17-O1-C2-N3 -54°; O1-C2-N3-N4 -130°; O1-C2-C8-C9 -53°; C2 on C8 axial; C9 on C8 equatorial; C11 on C12 axial | 0.31
- 3: H17-O1-C2-N3 -35°; O1-C2-N3-N4 28°; O1-C2-C8-C9 178°; C2 on C8 equatorial; C9 on C8 axial; C11 on C12 equatorial; hydrogen bond O1-H···N4 2.10 Å | 1.45
- 4: H17-O1-C2-N3 -28°; O1-C2-N3-N4 -156°; O1-C2-C8-C9 179°; C2 on C8 equatorial; C9 on C8 axial; C11 on C12 equatorial; hydrogen bond O1-H···N7 2.04 Å | 1.58